Electron affinities of radicals (computed, gas phase, 298.15 K, machine-learned potential, ±1.8 kJ/mol)

radical	anion	electron affinity (kJ/mol)
[C]#CC[N+](=O)[O-]	[C-]#CC[N+](=O)[O-]	353.3